Geometry of CN(C)N[C@H](Cl)C(=O)O, C4H9ClN2O2 (calculated, isolated molecules, Å, at the energy minimum)

Rotational constants (GHz): 1.795, 1.144, 0.827

18
CN(C)N[C@H](Cl)C(=O)O C4H9ClN2O2
C 0.69 -1.56 0.37
H -2.16 -0.47 -0.20
H 0.28 1.72 -1.86
C -1.71 0.41 -0.64
H -2.26 1.29 -0.31
N 0.46 -0.57 -0.61
H -1.78 0.35 -1.73
H 0.26 0.44 1.48
H 0.12 -0.97 -1.48
N -0.32 0.54 -0.20
H 1.30 -2.35 -0.06
C 0.28 1.75 -0.76
C 1.40 -1.04 1.62
O 0.94 0.10 2.11
H 1.30 1.83 -0.41
Cl -0.81 -2.43 0.98
H -0.29 2.61 -0.43
O 2.30 -1.66 2.12